Relaxed molecules, computed positions (Å). Atoms in the order of the SMILES, hydrogens last

25
C9H12O4
C -1.562 2.280 2.524
C -1.199 1.132 2.555
C -0.725 -0.252 2.552
C 0.480 -0.454 1.633
C 0.194 -0.069 0.206
O -0.853 -0.890 -0.269
C -1.431 -0.478 -1.430
C -2.518 -1.423 -1.837
O -1.093 0.510 -2.019
O 1.321 -0.352 -0.617
C 2.143 0.695 -0.868
C 3.164 0.330 -1.900
O 2.045 1.760 -0.319
H -1.881 3.292 2.499
H -1.537 -0.908 2.239
H -0.453 -0.539 3.568
H 1.317 0.158 1.970
H 0.787 -1.500 1.655
H -0.070 0.979 0.099
H -2.103 -2.420 -1.962
H -3.272 -1.473 -1.055
H -2.963 -1.081 -2.765
H 3.868 1.146 -2.011
H 3.680 -0.582 -1.606
H 2.660 0.139 -2.844

Bonds of each atom but hydrogen, with their lengths:
C1: C2 1.204, H14 1.061
C2: C1 1.204, C3 1.463
C3: C2 1.463, C4 1.529, H15 1.090, H16 1.090
C4: C3 1.529, C5 1.505, H17 1.090, H18 1.090
C5: C4 1.505, O6 1.413, O10 1.424, H19 1.086
O6: C5 1.413, C7 1.361
C7: O6 1.361, C8 1.497, O9 1.199
C8: C7 1.497, H20 1.087, H21 1.087, H22 1.085
O9: C7 1.199
O10: C5 1.424, C11 1.355
C11: O10 1.355, C12 1.497, O13 1.202
C12: C11 1.497, H23 1.083, H24 1.088, H25 1.087
O13: C11 1.202

Double bonds: C7=O9, C11=O13
Triple bond: C1#C2

SMILES: C#CCCC(OC(C)=O)OC(C)=O

---

20
C6H10F2OSi
C 2.017 -1.348 -1.059
C 2.251 -0.459 -0.096
O 1.484 0.611 0.261
C 0.344 0.890 -0.543
Si -0.058 2.718 -0.216
C -0.833 0.027 -0.230
C -0.925 -0.784 0.822
C -2.150 -1.577 1.081
F -2.642 -1.295 2.320
F -1.865 -2.909 1.080
H 2.740 -2.130 -1.217
H 1.132 -1.341 -1.674
H 3.129 -0.504 0.532
H 0.604 0.781 -1.604
H 1.070 3.551 -0.667
H -1.273 3.064 -0.981
H -0.300 2.895 1.224
H -1.675 0.122 -0.909
H -0.108 -0.910 1.520
H -2.943 -1.402 0.356

Bonds of each atom but hydrogen, with their lengths:
C1: C2 1.331, H11 1.077, H12 1.078
C2: C1 1.331, O3 1.364, H13 1.080
O3: C2 1.364, C4 1.423
C4: O3 1.423, Si5 1.900, C6 1.493, H14 1.098
Si5: C4 1.900, H15 1.473, H16 1.477, H17 1.471
C6: C4 1.493, C7 1.331, H18 1.086
C7: C6 1.331, C8 1.482, H19 1.082
C8: C7 1.482, F9 1.363, F10 1.362, H20 1.089
F9: C8 1.363
F10: C8 1.362

Double bonds: C1=C2, C6=C7

C4 [C@H]: H14, Si5, C6 anticlockwise seen from O3
C6=C7 E: C4 and C8 on opposite sides

SMILES: C=CO[C@H]([SiH3])/C=C/C(F)F

---

24
C10H13Cl
C 0.780 1.230 2.135
C -0.384 1.586 1.222
C -0.119 1.214 -0.236
C -1.249 1.656 -1.158
Cl -1.417 3.438 -1.213
C 0.092 -0.272 -0.425
C 1.270 -0.753 -0.994
C 1.468 -2.117 -1.184
C 0.483 -3.022 -0.808
C -0.698 -2.554 -0.241
C -0.890 -1.190 -0.051
H 1.689 1.742 1.817
H 0.979 0.159 2.122
H 0.574 1.524 3.163
H -0.584 2.656 1.275
H -1.291 1.080 1.561
H 0.791 1.726 -0.562
H -1.065 1.335 -2.180
H -2.207 1.263 -0.828
H 2.041 -0.052 -1.288
H 2.389 -2.471 -1.624
H 0.633 -4.082 -0.954
H -1.471 -3.251 0.053
H -1.812 -0.844 0.397

Bonds of each atom but hydrogen, with their lengths:
C1: C2 1.522, H12 1.091, H13 1.089, H14 1.089
C2: C1 1.522, C3 1.528, H15 1.090, H16 1.093
C3: C2 1.528, C4 1.524, C6 1.513, H17 1.094
C4: C3 1.524, Cl5 1.791, H18 1.087, H19 1.087
Cl5: C4 1.791
C6: C3 1.513, C7 1.394, C11 1.395
C7: C6 1.394, C8 1.391, H20 1.083
C8: C7 1.391, C9 1.389, H21 1.080
C9: C8 1.389, C10 1.391, H22 1.080
C10: C9 1.391, C11 1.390, H23 1.082
C11: C6 1.395, C10 1.390, H24 1.082

Aromatic bonds: C6:C7, C6:C11, C7:C8, C8:C9, C9:C10, C10:C11

C3 [C@H]: H17, C4, C6 anticlockwise seen from C2

SMILES: CC[C@H](CCl)c1ccccc1

---

20
C8H10O2
C -0.685 3.026 -0.142
C -0.061 2.367 -1.116
C -0.673 1.251 -1.911
C 0.067 -0.046 -1.645
O 0.806 -0.538 -2.473
C -0.147 -0.656 -0.307
C 0.455 -1.802 0.022
C 0.300 -2.458 1.332
C 0.823 -1.830 2.554
O -0.575 -1.834 2.267
H -1.707 2.794 0.128
H -0.194 3.818 0.404
H 0.964 2.621 -1.365
H -0.604 1.453 -2.979
H -1.721 1.134 -1.630
H -0.805 -0.161 0.394
H 1.100 -2.282 -0.706
H 0.237 -3.541 1.319
H 1.301 -0.863 2.467
H 1.122 -2.451 3.388

Bonds of each atom but hydrogen, with their lengths:
C1: C2 1.331, H11 1.082, H12 1.080
C2: C1 1.331, C3 1.501, H13 1.085
C3: C2 1.501, C4 1.517, H14 1.089, H15 1.091
C4: C3 1.517, O5 1.214, C6 1.486
O5: C4 1.214
C6: C4 1.486, C7 1.336, H16 1.081
C7: C6 1.336, C8 1.473, H17 1.085
C8: C7 1.473, C9 1.470, O10 1.425, H18 1.085
C9: C8 1.470, O10 1.427, H19 1.082, H20 1.082
O10: C8 1.425, C9 1.427

Double bonds: C1=C2, C4=O5, C6=C7

C6=C7 E: C4 and C8 on opposite sides

SMILES: C=CCC(=O)/C=C/[C@H]1CO1

---

23
C8H13FO
F -2.357 2.636 -0.939
C -1.925 1.571 -0.157
C -1.154 0.581 -0.998
C 0.156 1.188 -1.530
C 1.209 0.752 -0.517
C 0.803 -0.690 -0.203
C 1.488 -1.235 1.018
C 0.844 -2.143 1.965
O 1.020 -0.757 2.284
C -0.728 -0.621 -0.119
H -1.299 1.980 0.639
H -2.808 1.111 0.286
H -1.801 0.267 -1.816
H 0.085 2.267 -1.654
H 0.393 0.761 -2.505
H 1.136 1.347 0.397
H 2.229 0.836 -0.889
H 1.091 -1.320 -1.050
H 2.571 -1.275 0.956
H -0.183 -2.441 1.796
H 1.445 -2.824 2.552
H -1.015 -0.441 0.921
H -1.202 -1.547 -0.436

Bonds of each atom but hydrogen, with their lengths:
F1: C2 1.390
C2: F1 1.390, C3 1.511, H11 1.092, H12 1.090
C3: C2 1.511, C4 1.539, C10 1.549, H13 1.089
C4: C3 1.539, C5 1.525, H14 1.088, H15 1.090
C5: C4 1.525, C6 1.531, H16 1.093, H17 1.089
C6: C5 1.531, C7 1.502, C10 1.535, H18 1.094
C7: C6 1.502, C8 1.462, O9 1.432, H19 1.086
C8: C7 1.462, O9 1.433, H20 1.083, H21 1.081
O9: C7 1.432, C8 1.433
C10: C3 1.549, C6 1.535, H22 1.094, H23 1.087

C6 [C@@H]: H18, C7, C10 clockwise seen from C5

SMILES: FC[C@H]1CC[C@@H]([C@@H]2CO2)C1

---

27
C12H13NO
C 0.678 -1.826 5.631
C 0.295 -1.619 4.238
C -0.013 -1.455 3.082
C -0.395 -1.255 1.709
N -1.760 -0.792 1.392
C -0.637 0.131 1.202
C -0.292 0.515 -0.189
C -0.846 -0.136 -1.283
C -0.490 0.216 -2.585
C 0.432 1.238 -2.794
O 0.844 1.666 -4.019
C 0.283 1.020 -5.144
C 0.991 1.901 -1.701
C 0.630 1.541 -0.416
H 1.316 -1.017 5.981
H -0.200 -1.869 6.271
H 1.223 -2.761 5.740
H -0.014 -1.974 0.996
H -2.234 -0.570 2.261
H -0.508 0.910 1.944
H -1.576 -0.914 -1.114
H -0.942 -0.305 -3.414
H -0.801 1.141 -5.170
H 0.528 -0.044 -5.152
H 0.721 1.499 -6.012
H 1.699 2.697 -1.885
H 1.067 2.063 0.426

Bonds of each atom but hydrogen, with their lengths:
C1: C2 1.459, H15 1.088, H16 1.087, H17 1.088
C2: C1 1.459, C3 1.208
C3: C2 1.208, C4 1.439
C4: C3 1.439, N5 1.476, C6 1.496, H18 1.082
N5: C4 1.476, C6 1.466, H19 1.014
C6: C4 1.496, N5 1.466, C7 1.484, H20 1.084
C7: C6 1.484, C8 1.388, C14 1.398
C8: C7 1.388, C9 1.395, H21 1.080
C9: C8 1.395, C10 1.392, H22 1.078
C10: C9 1.392, O11 1.361, C13 1.395
O11: C10 1.361, C12 1.413
C12: O11 1.413, H23 1.091, H24 1.092, H25 1.084
C13: C10 1.395, C14 1.382, H26 1.081
C14: C7 1.398, C13 1.382, H27 1.083

Triple bond: C2#C3
Aromatic bonds: C7:C8, C7:C14, C8:C9, C9:C10, C10:C13, C13:C14

SMILES: CC#C[C@H]1N[C@@H]1c1ccc(OC)cc1

---

18
C6H7ClO4
O 2.091 -0.600 -3.378
C 1.445 -1.476 -2.865
O 1.283 -2.693 -3.413
C 0.731 -1.373 -1.570
C 0.776 -0.239 -0.873
C 0.065 -0.133 0.423
O -0.574 -1.013 0.941
O 0.231 1.092 0.951
C -0.389 1.304 2.229
C -1.860 1.608 2.047
Cl -2.550 2.044 3.628
H 1.772 -2.687 -4.245
H 0.180 -2.230 -1.211
H 1.327 0.618 -1.233
H -0.254 0.427 2.855
H 0.127 2.156 2.660
H -2.002 2.453 1.380
H -2.398 0.742 1.678

Bonds of each atom but hydrogen, with their lengths:
O1: C2 1.203
C2: O1 1.203, O3 1.344, C4 1.482
O3: C2 1.344, H12 0.965
C4: C2 1.482, C5 1.332, H13 1.080
C5: C4 1.332, C6 1.482, H14 1.081
C6: C5 1.482, O7 1.205, O8 1.344
O7: C6 1.205
O8: C6 1.344, C9 1.436
C9: O8 1.436, C10 1.513, H15 1.086, H16 1.085
C10: C9 1.513, Cl11 1.779, H17 1.086, H18 1.084
Cl11: C10 1.779

Double bonds: O1=C2, C4=C5, C6=O7

C4=C5 E: C2 and C6 on opposite sides

SMILES: O=C(O)/C=C/C(=O)OCCCl

---

29
C11H18
C 3.094 -1.855 -1.420
C 1.820 -2.115 -1.130
C 1.154 -1.779 0.167
C -0.048 -0.845 -0.003
C -0.795 -0.627 1.341
C -0.797 0.893 1.579
C -1.984 1.574 0.893
C -2.087 1.171 -0.578
C -0.731 1.236 -1.285
C 0.367 0.572 -0.450
C 0.494 1.319 0.880
H 3.743 -1.373 -0.699
H 3.522 -2.117 -2.376
H 1.198 -2.596 -1.879
H 1.880 -1.323 0.845
H 0.806 -2.700 0.645
H -0.715 -1.291 -0.747
H -0.251 -1.126 2.145
H -1.803 -1.042 1.327
H -0.800 1.134 2.642
H -1.858 2.658 0.973
H -2.913 1.322 1.410
H -2.814 1.801 -1.094
H -2.471 0.150 -0.639
H -0.803 0.754 -2.263
H -0.456 2.280 -1.462
H 1.300 0.552 -1.015
H 1.367 0.974 1.440
H 0.578 2.399 0.753

Bonds of each atom but hydrogen, with their lengths:
C1: C2 1.332, H12 1.083, H13 1.080
C2: C1 1.332, C3 1.496, H14 1.086
C3: C2 1.496, C4 1.532, H15 1.093, H16 1.094
C4: C3 1.532, C5 1.553, C10 1.543, H17 1.094
C5: C4 1.553, C6 1.539, H18 1.091, H19 1.090
C6: C5 1.539, C7 1.531, C11 1.529, H20 1.090
C7: C6 1.531, C8 1.529, H21 1.094, H22 1.093
C8: C7 1.529, C9 1.531, H23 1.092, H24 1.093
C9: C8 1.531, C10 1.531, H25 1.093, H26 1.094
C10: C4 1.543, C9 1.531, C11 1.531, H27 1.091
C11: C6 1.529, C10 1.531, H28 1.093, H29 1.091

Double bond: C1=C2

SMILES: C=CC[C@H]1C[C@@H]2CCC[C@H]1C2